## Calculated reaction enthalpies from bond strengths (gas phase, 298.15 K, bond dissociation enthalpies in kcal/mol, machine-learned potential, ±0.5 kcal/mol)

C=CNC(=O)NC + Cl -> CCl + C=CNC(N)=O
Broken: C-N in C=CNC(=O)NC 89.1, Cl-H in Cl 103.0
Formed: C-Cl in CCl 83.6, N-H in C=CNC(N)=O 107.2
ΔH = 192.1 - 190.8 = 1.3 kcal/mol